**Bonds broken and formed (computed, isolated molecules, 298.15 K, bond dissociation enthalpies in kJ/mol, ±1.9 kJ/mol)**

CC(C)N=[N+]=[N-] + OO (hydrogen peroxide) → CC(CO)N=[N+]=[N-] + O (water); broken C-H in CC(C)N=[N+]=[N-] 430, O-O in OO (hydrogen peroxide) 210; formed C-O in CC(CO)N=[N+]=[N-] 404, H-O in O (water) 496; ΔH 640 - 900 = -260 kJ/mol

CC(CCO)N=[N+]=[N-] + [H][H] (hydrogen) → [N-]=[N+]=NCCCO + C (methane); broken C-C in CC(CCO)N=[N+]=[N-] 347, H-H in [H][H] (hydrogen) 435; formed C-H in [N-]=[N+]=NCCCO 381, C-H in C (methane) 438; ΔH 782 - 819 = -37 kJ/mol